Computed bond dissociation enthalpies (gas phase, 298.15 K, from a machine-learned potential, ±2 kJ/mol)

O=COCC[N+](=O)[O-]

bond,radicals formed,bond dissociation enthalpy (kJ/mol)
C-H,O=[C]OCC[N+](=O)[O-] + [H] (hydrogen atom),420.1
C-O,[CH]=O (formyl radical) + [O]CC[N+](=O)[O-],420.0
C-H,O=COC[CH][N+](=O)[O-] + [H] (hydrogen atom),419.9
C-H,O=CO[CH]C[N+](=O)[O-] + [H] (hydrogen atom),410.7
C-O,[O]C=O + [CH2]C[N+](=O)[O-],382.1
C-C,[CH2]OC=O + [CH2][N+](=O)[O-],372.2
C-N,[CH2]COC=O + O=[N+][O-],254.5

O=COCC[SiH3]

bond,radicals formed,bond dissociation enthalpy (kJ/mol)
C-O,[CH]=O (formyl radical) + [O]CC[SiH3],423.6
C-H,O=[C]OCC[SiH3] + [H] (hydrogen atom),413.7
C-H,O=COC[CH][SiH3] + [H] (hydrogen atom),410.0
C-H,O=CO[CH]C[SiH3] + [H] (hydrogen atom),405.4
Si-H,O=COCC[SiH2] + [H] (hydrogen atom),388.0
C-O,[O]C=O + [CH2]C[SiH3],376.6
C-C,[CH2]OC=O + [CH2][SiH3],364.6
C-Si,[CH2]COC=O + [SiH3],363.5

O=COCCc1ccc(C(F)(F)F)cc1

bond,radicals formed,bond dissociation enthalpy (kJ/mol)
C-F,O=COCCc1ccc([C](F)F)cc1 + [F] (fluorine atom),499.4
C-H,O=COCCc1c[c]c(C(F)(F)F)cc1 + [H] (hydrogen atom),477.7
C-H,O=COCCc1[c]cc(C(F)(F)F)cc1 + [H] (hydrogen atom),473.8
C-C,O=COCCc1cc[c]cc1 + F[C](F)F,463.4
C-C,[CH2]COC=O + FC(F)(F)c1cc[c]cc1,436.6
C-O,[CH]=O (formyl radical) + [O]CCc1ccc(C(F)(F)F)cc1,418.7
C-H,O=[C]OCCc1ccc(C(F)(F)F)cc1 + [H] (hydrogen atom),415.7
C-H,O=CO[CH]Cc1ccc(C(F)(F)F)cc1 + [H] (hydrogen atom),413.3
C-O,[O]C=O + [CH2]Cc1ccc(C(F)(F)F)cc1,386.7
C-H,O=COC[CH]c1ccc(C(F)(F)F)cc1 + [H] (hydrogen atom),376.8
C-C,[CH2]OC=O + [CH2]c1ccc(C(F)(F)F)cc1,325.6

O=COCCc1ccc(Cl)cc1

bond,radicals formed,bond dissociation enthalpy (kJ/mol)
C-H,O=COCCc1c[c]c(Cl)cc1 + [H] (hydrogen atom),478.9
C-H,O=COCCc1[c]cc(Cl)cc1 + [H] (hydrogen atom),472.1
C-C,[CH2]COC=O + Clc1cc[c]cc1,437.4
C-O,[CH]=O (formyl radical) + [O]CCc1ccc(Cl)cc1,419.0
C-H,O=[C]OCCc1ccc(Cl)cc1 + [H] (hydrogen atom),415.2
C-H,O=CO[CH]Cc1ccc(Cl)cc1 + [H] (hydrogen atom),413.5
C-Cl,O=COCCc1cc[c]cc1 + [Cl] (chlorine atom),406.1
C-O,[O]C=O + [CH2]Cc1ccc(Cl)cc1,387.4
C-H,O=COC[CH]c1ccc(Cl)cc1 + [H] (hydrogen atom),373.6
C-C,[CH2]OC=O + [CH2]c1ccc(Cl)cc1,324.8

O=COCCc1ccc(F)cc1

bond,radicals formed,bond dissociation enthalpy (kJ/mol)
C-F,O=COCCc1cc[c]cc1 + [F] (fluorine atom),529.6
C-H,O=COCCc1c[c]c(F)cc1 + [H] (hydrogen atom),481.9
C-H,O=COCCc1[c]cc(F)cc1 + [H] (hydrogen atom),472.4
C-C,[CH2]COC=O + Fc1cc[c]cc1,437.8
C-O,[CH]=O (formyl radical) + [O]CCc1ccc(F)cc1,419.2
C-H,O=[C]OCCc1ccc(F)cc1 + [H] (hydrogen atom),415.1
C-H,O=CO[CH]Cc1ccc(F)cc1 + [H] (hydrogen atom),413.7
C-O,[O]C=O + [CH2]Cc1ccc(F)cc1,387.7
C-H,O=COC[CH]c1ccc(F)cc1 + [H] (hydrogen atom),374.7
C-C,[CH2]OC=O + [CH2]c1ccc(F)cc1,326.5

O=COCCc1ccc([N+](=O)[O-])cc1

bond,radicals formed,bond dissociation enthalpy (kJ/mol)
C-H,O=COCCc1c[c]c([N+](=O)[O-])cc1 + [H] (hydrogen atom),483.4
C-H,O=COCCc1[c]cc([N+](=O)[O-])cc1 + [H] (hydrogen atom),474.5
C-C,[CH2]COC=O + O=[N+]([O-])c1cc[c]cc1,437.6
C-O,[CH]=O (formyl radical) + [O]CCc1ccc([N+](=O)[O-])cc1,418.3
C-H,O=[C]OCCc1ccc([N+](=O)[O-])cc1 + [H] (hydrogen atom),416.4
C-H,O=CO[CH]Cc1ccc([N+](=O)[O-])cc1 + [H] (hydrogen atom),413.0
C-O,[O]C=O + [CH2]Cc1ccc([N+](=O)[O-])cc1,386.0
C-H,O=COC[CH]c1ccc([N+](=O)[O-])cc1 + [H] (hydrogen atom),371.3
C-C,[CH2]OC=O + [CH2]c1ccc([N+](=O)[O-])cc1,322.4
C-N,O=COCCc1cc[c]cc1 + O=[N+][O-],308.8

C#CCCCS(=O)(=O)C=C

bond,radicals formed,bond dissociation enthalpy (kJ/mol)
C-H,[C]#CCCCS(=O)(=O)C=C + [H] (hydrogen atom),558.2
C-C,[C]#C + [CH2]CCS(=O)(=O)C=C,525.7
C-H,C#CCCCS(=O)(=O)[C]=C + [H] (hydrogen atom),466.0
C-H,[CH]=CS(=O)(=O)CCCC#C + [H] (hydrogen atom),464.6
C-H,C#CCC[CH]S(=O)(=O)C=C + [H] (hydrogen atom),419.4
C-H,C#CC[CH]CS(=O)(=O)C=C + [H] (hydrogen atom),414.7
C-C,C#CC[CH2] + [CH2]S(=O)(=O)C=C,392.4
C-H,C#C[CH]CCS(=O)(=O)C=C + [H] (hydrogen atom),374.6
C-S,C#CCCC[S](=O)=O + [CH]=C (vinyl radical),332.8
C-C,C#C[CH2] + [CH2]CS(=O)(=O)C=C,328.2
C-S,C#CCC[CH2] + C=C[S](=O)=O,303.3

C=CS(=O)(=O)CC

bond,radicals formed,bond dissociation enthalpy (kJ/mol)
C-H,C=[C]S(=O)(=O)CC + [H] (hydrogen atom),465.1
C-H,[CH]=CS(=O)(=O)CC + [H] (hydrogen atom),464.3
C-H,[CH2]CS(=O)(=O)C=C + [H] (hydrogen atom),424.5
C-H,C=CS(=O)(=O)[CH]C + [H] (hydrogen atom),417.8
C-C,[CH2]S(=O)(=O)C=C + [CH3] (methyl radical),390.5
C-S,[CH]=C (vinyl radical) + CC[S](=O)=O,333.8
C-S,C=C[S](=O)=O + [CH2]C (ethyl radical),301.6